**Computed reaction energies (isolated molecules, 298.15 K, ±4 kJ/mol)**

| reaction | ΔH (kJ/mol) | Gibbs energy of reaction (kJ/mol) |
| --- | --- | --- |
| CS(=O)(=O)c1cccc(S(C)(=O)=O)c1Cl + ClCl → CS(=O)(=O)c1cc(Cl)cc(S(C)(=O)=O)c1Cl + Cl | -113 | -111 |
| CS(=O)(=O)c1cccc(S(C)(=O)=O)c1Cl + O[N+](=O)[O-] → CS(=O)(=O)c1cc([N+](=O)[O-])cc(S(C)(=O)=O)c1Cl + O | -107 | -101 |
| CS(=O)(=O)c1cccc(S(C)(=O)=O)c1Cl + ClCl → CS(=O)(=O)c1ccc(Cl)c(S(C)(=O)=O)c1Cl + Cl | -77 | -77 |
| CS(=O)(=O)c1cccc(S(C)(=O)=O)c1Cl + ClCl → CS(=O)(=O)c1cccc(S(=O)(=O)CCl)c1Cl + Cl | -95 | -93 |